Reaction enthalpies from bond strengths, calculated (gas phase, 298.15 K, bond dissociation enthalpies in kJ/mol, ±2 kJ/mol)

CSCCCO[N+](=O)[O-] + Br -> O=[N+]([O-])OCBr + CCSC: ΔH 36.7 kJ/mol
  broken: C-C in CSCCCO[N+](=O)[O-] 375.0, Br-H in Br 364.7
  formed: C-Br in O=[N+]([O-])OCBr 282.8, C-H in CCSC 420.2

N#Cc1cc(N)on1 + N -> Nc1cc(N)on1 + C#N: ΔH 18.6 kJ/mol
  broken: C-C in N#Cc1cc(N)on1 555.6, N-H in N 448.6
  formed: C-N in Nc1cc(N)on1 457.3, C-H in C#N 528.3

OCCOCC1CC1 + OO -> O + OC(O)COCC1CC1: ΔH -300.0 kJ/mol
  broken: H-C in OCCOCC1CC1 396.7, O-O in OO 209.5
  formed: H-O in O 496.4, C-O in OC(O)COCC1CC1 409.8

C#CCCCCCl + CCl -> C#CCC(C)CCCl + Cl: ΔH -39.4 kJ/mol
  broken: C-H in C#CCCCCCl 419.3, C-Cl in CCl 349.7
  formed: C-C in C#CCC(C)CCCl 377.3, H-Cl in Cl 431.1